Conformers of CC(=O)C/C(=C/O)C1CC1 (computed, gas phase, atoms numbered as in the SMILES, hydrogens last, ±0.4 kJ/mol):

conformer: shape | relative energy (kJ/mol)
1: C1-C2-C4-C5 -171°; C2-C4-C5-C6 -116°; C5-C6-O7-H17 -1°; C4-C5-C8-C9 129° | 0.0
2: C1-C2-C4-C5 -179°; C2-C4-C5-C6 114°; C5-C6-O7-H17 1°; C4-C5-C8-C9 -60° | 0.1
3: C1-C2-C4-C5 -71°; C2-C4-C5-C6 116°; C5-C6-O7-H17 -1°; C4-C5-C8-C9 -60° | 0.4
4: C1-C2-C4-C5 56°; C2-C4-C5-C6 -117°; C5-C6-O7-H17 1°; C4-C5-C8-C9 130° | 0.7